# Conformers, calculated (gas phase, atoms numbered as in the SMILES, hydrogens last, ±0.4 kJ/mol)

## C=CC[C@@H]1CC[C@H]1c1ccc(OC)cc1

conformer: shape | relative energy (kJ/mol)
1: C1-C2-C3-C4 -118°; C2-C3-C4-C5 171°; C6-C7-C8-C9 51°; C10-C11-O12-C13 -180° | 0.00
2: C1-C2-C3-C4 122°; C2-C3-C4-C5 173°; C6-C7-C8-C9 -124°; C10-C11-O12-C13 1° | 0.44
3: C1-C2-C3-C4 -117°; C2-C3-C4-C5 -67°; C6-C7-C8-C9 56°; C10-C11-O12-C13 1° | 1.46
4: C1-C2-C3-C4 118°; C2-C3-C4-C5 172°; C6-C7-C8-C9 111°; C10-C11-O12-C13 1° | 2.89
5: C1-C2-C3-C4 -111°; C2-C3-C4-C5 55°; C6-C7-C8-C9 50°; C10-C11-O12-C13 -180° | 3.32

## C=CC[C@@H]1CC[C@@H]1c1ccco1

1: C1-C2-C3-C4 115°; C2-C3-C4-C5 -68°; C6-C7-C8-C9 -6° | 0.00
2: C1-C2-C3-C4 -117°; C2-C3-C4-C5 180°; C6-C7-C8-C9 143° | 0.49
3: C1-C2-C3-C4 -117°; C2-C3-C4-C5 -66°; C6-C7-C8-C9 -5° | 0.83
4: C1-C2-C3-C4 114°; C2-C3-C4-C5 174°; C6-C7-C8-C9 141° | 1.14
5: C1-C2-C3-C4 115°; C2-C3-C4-C5 -69°; C6-C7-C8-C9 147° | 1.40

## C=CC[C@@H]1CC[C@H]1c1ccco1

1: C1-C2-C3-C4 117°; C2-C3-C4-C5 -69°; C6-C7-C8-C9 -129° | 0.00
2: C1-C2-C3-C4 -120°; C2-C3-C4-C5 170°; C6-C7-C8-C9 -129° | 0.34
3: C1-C2-C3-C4 -117°; C2-C3-C4-C5 -67°; C6-C7-C8-C9 -133° | 1.03
4: C1-C2-C3-C4 111°; C2-C3-C4-C5 50°; C6-C7-C8-C9 -132° | 2.06
5: C1-C2-C3-C4 -114°; C2-C3-C4-C5 170°; C6-C7-C8-C9 60° | 4.67

## CC#C[C@@H]1CC[C@@H]1B(O)O

1: C6-C7-B8-O9 -118°; C7-B8-O9-H20 1°; C7-B8-O10-H21 179° | 0.00
2: C6-C7-B8-O9 86°; C7-B8-O9-H20 -177°; C7-B8-O10-H21 -1° | 2.67
3: C6-C7-B8-O9 58°; C7-B8-O9-H20 -2°; C7-B8-O10-H21 3° | 9.49

## CC#C[C@@H]1CC[C@@H]1C

1: differs in other angles | 0.00
2: differs in other angles | 0.71

## CC#C[C@@H]1CC[C@H]1C#CC

1: differs in other angles | 0.00
2: differs in other angles | 0.03
3: differs in other angles | 6.75